Conformers of NCc1cc(F)n[nH]1, calculated (isolated molecules, atoms numbered as in the SMILES, hydrogens last, machine-learned potential, ±0.1 kcal/mol)

conformer	shape	ΔE (kcal/mol)
1	H9-N1-C2-C3 75°; N1-C2-C3-C4 -155°	0.00
2	H9-N1-C2-C3 -56°; N1-C2-C3-C4 -83°	2.29
3	H9-N1-C2-C3 176°; N1-C2-C3-C4 -31°	2.41